Effects of one substituent, calculated (gas phase, 298.15 K, ±0.5 kcal/mol)

Deprotonation enthalpy:

| substituent | molecule | product | deprotonation enthalpy (kcal/mol) |
| --- | --- | --- | --- |
| dihydroxyboryl | C=C(C)C(O)C(=O)CB(O)O | C=C(C)C(O)C(=O)[CH-]B(O)O | 334.0 |
| hydroxy | C=C(C)C(O)C(=O)CO | C=C(C)C(O)C(=O)[CH-]O | 349.8 |
| 4-chlorophenyl | C=C(C)C(O)C(=O)Cc1ccc(Cl)cc1 | C=C(C)C(O)C(=O)[CH-]c1ccc(Cl)cc1 | 335.0 |
| ethyl | C=C(C)C(O)C(=O)CCC | C=C(C)C(O)C(=O)[CH-]CC | 353.8 |
| 4-(trifluoromethyl)phenyl | C=C(C)C(O)C(=O)Cc1ccc(C(F)(F)F)cc1 | C=C(C)C(O)C(=O)[CH-]c1ccc(C(F)(F)F)cc1 | 330.3 |

Proton affinity:

| substituent | molecule | product | proton affinity (kcal/mol) |
| --- | --- | --- | --- |
| nitro | NC(CO)C(=O)OC[N+](=O)[O-] | [NH3+]C(CO)C(=O)OC[N+](=O)[O-] | 215.4 |
| chloro | NC(CO)C(=O)OCCl | [NH3+]C(CO)C(=O)OCCl | 217.8 |
| mercapto | NC(CO)C(=O)OCS | [NH3+]C(CO)C(=O)OCS | 220.0 |
| vinyl | C=CCOC(=O)C(N)CO | C=CCOC(=O)C([NH3+])CO | 222.3 |
| cyclopropyl | NC(CO)C(=O)OCC1CC1 | [NH3+]C(CO)C(=O)OCC1CC1 | 222.9 |